Calculated geometry and vibrations (gas phase, Å, at the energy minimum)

C#CC[C@](O)(C#N)CC=C, C8H9NO:

19
C#CC[C@](O)(C#N)CC=C C8H9NO
H 2.18 -0.77 0.90
C 1.06 -0.90 2.67
O -0.31 1.66 0.89
C 1.11 1.07 -0.92
C -1.34 0.86 -1.06
N 2.09 1.32 -1.49
H 0.08 -0.94 3.14
H -0.91 -0.93 0.93
C -1.27 -0.79 -3.14
H -1.23 -1.44 -3.98
H -2.21 0.66 -0.43
C -0.11 0.72 -0.15
C 1.19 -0.81 1.35
H 1.92 -0.95 3.32
H -1.41 1.90 -1.39
H 0.32 1.45 1.59
C -1.31 -0.03 -2.20
C 0.03 -0.70 0.41
H 0.13 -1.39 -0.43

Vibrational wavenumbers, cm⁻¹: 63, 87, 88, 117, 162, 193, 246, 319, 334, 380, 400, 420, 435, 476, 569, 622, 653, 668, 684, 752, 886, 920, 957, 972, 977, 1031, 1052, 1087, 1128, 1180, 1256, 1295, 1316, 1334, 1349, 1402, 1458, 1480, 1484, 1690, 2184, 2283, 3053, 3064, 3111, 3113, 3143, 3161, 3239, 3461, 3765
Zero-point energy: 392 kJ/mol
Entropy at 298.15 K (vibrations below 60 cm^-1 counted as 60): 427.4 J/(mol K)
Rotational constants (GHz): 1.914, 0.923, 0.850

vinyl acetate, C=COC(C)=O, C4H6O2:

12
C=COC(C)=O C4H6O2
O 1.19 -0.30 -1.48
H -0.90 0.55 -1.66
H 1.42 -1.68 1.28
C -1.18 0.55 -0.62
C 1.88 -0.84 0.76
H -2.57 0.93 0.92
O -0.22 0.06 0.25
C -2.35 0.96 -0.14
H -3.10 1.33 -0.82
H 2.05 -0.05 1.49
H 2.82 -1.15 0.31
C 0.96 -0.35 -0.31

Vibrational wavenumbers, cm⁻¹: 72, 80, 149, 219, 409, 453, 593, 651, 718, 862, 887, 990, 993, 1049, 1072, 1179, 1266, 1321, 1410, 1431, 1480, 1487, 1700, 1820, 3067, 3142, 3176, 3183, 3237, 3278
Zero-point energy: 247 kJ/mol
Entropy at 298.15 K (vibrations below 60 cm^-1 counted as 60): 343.4 J/(mol K)
Rotational constants (GHz): 9.471, 2.259, 1.844

COC(=O)c1cc(NS(=O)(=O)c2ncn[nH]2)ns1, C7H7N5O4S2:

25
COC(=O)c1cc(NS(=O)(=O)c2ncn[nH]2)ns1 C7H7N5O4S2
C 0.78 0.58 -0.64
N -1.00 -0.93 2.52
C 0.25 0.54 -1.90
S -0.70 1.92 -2.18
H -0.30 -1.64 2.37
H -3.91 0.10 2.91
N -2.31 -1.22 2.61
O 1.63 0.05 2.18
O 1.00 1.92 3.71
C 1.37 -2.52 -3.54
H 0.26 3.05 1.58
C -0.82 0.39 2.65
H 1.98 -3.27 -3.06
C -2.85 -0.03 2.80
H 1.88 -2.10 -4.40
O 1.17 -1.50 -2.55
N -0.47 2.55 -0.68
H 0.41 -2.93 -3.84
C 0.43 -0.47 -2.96
O -0.06 -0.37 -4.06
H 1.44 -0.15 -0.22
S 0.78 1.12 2.56
N 0.68 2.17 1.31
N -1.97 1.01 2.83
C 0.33 1.76 0.01

Vibrational wavenumbers, cm⁻¹: 13, 24, 42, 57, 71, 97, 134, 150, 156, 168, 208, 271, 282, 295, 318, 349, 364, 389, 424, 472, 497, 549, 570, 618, 654, 684, 700, 706, 731, 764, 772, 819, 843, 881, 910, 923, 964, 972, 1025, 1038, 1114, 1124, 1186, 1193, 1206, 1218, 1224, 1272, 1305, 1312, 1347, 1392, 1434, 1448, 1474, 1479, 1490, 1497, 1507, 1541, 1584, 1779, 3071, 3156, 3189, 3267, 3282, 3556, 3652
Zero-point energy: 438 kJ/mol
Entropy at 298.15 K (vibrations below 60 cm^-1 counted as 60): 550.3 J/(mol K)
Rotational constants (GHz): 0.561, 0.215, 0.205

CN[C@H]1C[C@H]2CCCSC[C@@H]2CN1, C10H20N2S:

33
CN[C@H]1C[C@H]2CCCSC[C@@H]2CN1 C10H20N2S
C -1.14 -1.87 0.18
S 0.09 -0.96 3.16
C -1.91 -2.08 1.49
H 1.42 -2.31 1.75
H -0.45 2.14 -0.59
H 0.25 3.83 -3.71
H -0.42 -2.68 0.02
H -0.35 4.06 -2.05
N 1.48 1.50 -0.84
C -0.54 0.12 -1.28
C 0.34 3.48 -2.68
H -0.47 -3.21 2.65
H -0.82 1.85 -3.06
H 2.27 -0.87 2.26
N 0.08 2.05 -2.64
H 2.69 0.83 0.71
H -0.92 0.16 0.81
H 1.13 1.46 1.21
C 0.10 1.51 -1.30
C 1.05 -0.56 0.50
C 1.63 0.85 0.45
H -1.86 -1.93 -0.64
H -2.55 -2.96 1.38
C 1.32 -1.23 1.86
C -0.42 -0.51 0.10
H -1.70 -2.39 3.61
H 1.58 -1.16 -0.25
H 1.35 3.67 -2.34
C -1.06 -2.29 2.73
H -2.57 -1.23 1.65
H -1.59 0.20 -1.56
H 2.03 1.01 -1.54
H -0.04 -0.50 -2.03

Vibrational wavenumbers, cm⁻¹: 61, 87, 108, 152, 161, 195, 215, 254, 271, 283, 310, 334, 361, 407, 439, 470, 506, 522, 564, 649, 670, 719, 782, 793, 810, 826, 854, 886, 902, 941, 954, 1007, 1025, 1059, 1066, 1068, 1082, 1112, 1123, 1129, 1146, 1151, 1160, 1193, 1215, 1223, 1240, 1244, 1268, 1280, 1291, 1313, 1321, 1335, 1341, 1353, 1372, 1388, 1391, 1394, 1406, 1409, 1453, 1460, 1467, 1474, 1486, 1488, 1489, 1497, 1500, 1506, 1531, 2911, 2977, 2979, 3005, 3008, 3016, 3018, 3019, 3031, 3040, 3054, 3058, 3068, 3076, 3089, 3096, 3098, 3145, 3486, 3538
Zero-point energy: 787 kJ/mol
Entropy at 298.15 K (vibrations below 60 cm^-1 counted as 60): 465.1 J/(mol K)
Rotational constants (GHz): 1.487, 0.386, 0.337

CN[C@H]1C[C@@H]2CCCSC[C@H]2CN1, C10H20N2S:

33
CN[C@H]1C[C@@H]2CCCSC[C@H]2CN1 C10H20N2S
C 0.94 1.97 -0.27
H -0.00 2.59 1.40
H 2.35 0.39 0.07
H 0.07 -3.05 2.64
S -2.18 -2.12 -0.22
C 1.39 0.72 0.48
H -0.89 -1.59 2.51
H -2.12 -3.51 1.65
H 1.52 -1.31 1.96
H 0.32 4.59 -0.03
H -0.85 3.83 -1.11
C 0.81 -1.64 1.20
H -1.34 4.30 0.52
H 1.34 -2.35 0.57
H 1.57 0.98 1.54
N 0.55 1.70 -1.65
C 0.38 -0.41 0.38
C -0.53 3.89 -0.08
H -0.57 -0.04 0.79
C -0.36 0.56 -1.78
H -0.25 -2.83 -1.38
H -1.25 -1.78 -2.36
H 1.78 2.68 -0.34
H -1.32 0.84 -1.35
H 1.39 1.53 -2.20
H -0.51 0.38 -2.85
C -0.80 -1.89 -1.37
C 0.14 -0.71 -1.10
H -0.83 -3.92 0.54
N -0.20 2.56 0.41
H 1.11 -0.97 -1.55
C -0.35 -2.33 1.93
C -1.33 -3.09 1.04

Vibrational wavenumbers, cm⁻¹: 59, 76, 103, 141, 185, 187, 236, 247, 266, 300, 313, 333, 359, 406, 432, 486, 506, 530, 594, 669, 711, 721, 752, 783, 806, 826, 849, 873, 887, 918, 965, 979, 1012, 1027, 1061, 1066, 1082, 1100, 1122, 1131, 1132, 1159, 1162, 1166, 1209, 1231, 1235, 1254, 1264, 1278, 1301, 1310, 1326, 1334, 1340, 1353, 1377, 1385, 1391, 1400, 1406, 1412, 1450, 1460, 1467, 1478, 1485, 1488, 1490, 1495, 1497, 1514, 1533, 2936, 2967, 2968, 3007, 3010, 3018, 3030, 3038, 3040, 3042, 3052, 3060, 3069, 3087, 3089, 3094, 3096, 3143, 3527, 3538
Zero-point energy: 788 kJ/mol
Entropy at 298.15 K (vibrations below 60 cm^-1 counted as 60): 464.9 J/(mol K)
Rotational constants (GHz): 1.223, 0.443, 0.407